Computed conformers of CC(=O)O[C@@H](CC#N)CC=O (isolated molecules, atoms numbered as in the SMILES, hydrogens last, ±0.004 eV)

conformer: shape | ΔE (eV)
- 1: C1-C2-O4-C5 -179°; C2-O4-C5-C6 77°; O4-C5-C6-C7 63°; O4-C5-C9-C10 172°; C5-C9-C10-O11 -1° | 0.000
- 2: C1-C2-O4-C5 -178°; C2-O4-C5-C6 158°; O4-C5-C6-C7 66°; O4-C5-C9-C10 174°; C5-C9-C10-O11 1° | 0.008
- 3: C1-C2-O4-C5 176°; C2-O4-C5-C6 81°; O4-C5-C6-C7 63°; O4-C5-C9-C10 69°; C5-C9-C10-O11 10° | 0.027
- 4: C1-C2-O4-C5 -176°; C2-O4-C5-C6 157°; O4-C5-C6-C7 -60°; O4-C5-C9-C10 173°; C5-C9-C10-O11 2° | 0.047
- 5: C1-C2-O4-C5 179°; C2-O4-C5-C6 78°; O4-C5-C6-C7 175°; O4-C5-C9-C10 -63°; C5-C9-C10-O11 -5° | 0.072